**Bond dissociation enthalpies of FC1CC2CCCNC12, computed (gas phase, 298.15 K, ±0.02 eV)**

bond: radicals formed, bond dissociation enthalpy (eV)
C-F: [F] + [CH]1CC2CCCNC12, 5.013
C-H: F[C]1CC2CCCNC12 + [H], 4.348
C-H: FC1[CH]C2CCCNC12 + [H], 4.407
C-H: FC1C[C]2CCCNC21 + [H], 4.262
C-H: FC1CC2[CH]CCNC12 + [H], 4.202
C-H: FC1CC2C[CH]CNC12 + [H], 4.298
C-H: FC1CC2CC[CH]NC12 + [H], 3.960
N-H: FC1CC2CCC[N]C12 + [H], 4.100
C-H: FC1CC2CCCN[C]12 + [H], 4.043